Conformers, computed (gas phase, atoms numbered as in the SMILES, hydrogens last, ±0.1 kcal/mol)

C=C[C@@H](CC(=O)O)OC(=O)CC1CCC1:

conformer: shape, energy above the lowest (kcal/mol)
- 1: C1-C2-C3-C4 -117°; C2-C3-C4-C5 -67°; C3-C4-C5-O6 -8°; C4-C5-O7-H22 178°; C2-C3-O8-C9 159°, 0.00
- 2: C1-C2-C3-C4 -116°; C2-C3-C4-C5 -173°; C3-C4-C5-O6 17°; C4-C5-O7-H22 -179°; C2-C3-O8-C9 92°, 0.05
- 3: C1-C2-C3-C4 107°; C2-C3-C4-C5 -73°; C3-C4-C5-O6 -21°; C4-C5-O7-H22 177°; C2-C3-O8-C9 158°, 0.66
- 4: C1-C2-C3-C4 114°; C2-C3-C4-C5 -60°; C3-C4-C5-O6 128°; C4-C5-O7-H22 -180°; C2-C3-O8-C9 160°, 0.76
- 5: C1-C2-C3-C4 127°; C2-C3-C4-C5 -61°; C3-C4-C5-O6 124°; C4-C5-O7-H22 180°; C2-C3-O8-C9 86°, 0.88

C=C[C@@H](CC(=O)O)OC(=O)CCN:

- 1: C1-C2-C3-C4 107°; C2-C3-C4-C5 -73°; C3-C4-C5-O6 -20°; C4-C5-O7-H20 177°; C2-C3-O8-C9 160°, 0.00
- 2: C1-C2-C3-C4 2°; C2-C3-C4-C5 -176°; C3-C4-C5-O6 21°; C4-C5-O7-H20 -178°; C2-C3-O8-C9 83°, 0.51
- 3: C1-C2-C3-C4 124°; C2-C3-C4-C5 -62°; C3-C4-C5-O6 124°; C4-C5-O7-H20 180°; C2-C3-O8-C9 85°, 0.52
- 4: C1-C2-C3-C4 -118°; C2-C3-C4-C5 -69°; C3-C4-C5-O6 -6°; C4-C5-O7-H20 178°; C2-C3-O8-C9 160°, 0.59
- 5: C1-C2-C3-C4 -127°; C2-C3-C4-C5 60°; C3-C4-C5-O6 -92°; C4-C5-O7-H20 -179°; C2-C3-O8-C9 160°, 0.86

C=C[C@@H](CC(=O)O)OC(=O)CO:

- 1: C1-C2-C3-C4 128°; C2-C3-C4-C5 -176°; C3-C4-C5-O6 17°; C4-C5-O7-H19 -178°; C2-C3-O8-C9 89°; hydrogen bond O12-H···O10 2.08 Å, 0.00
- 2: C1-C2-C3-C4 114°; C2-C3-C4-C5 -61°; C3-C4-C5-O6 127°; C4-C5-O7-H19 -180°; C2-C3-O8-C9 158°; hydrogen bond O12-H···O10 2.09 Å, 1.20
- 3: C1-C2-C3-C4 123°; C2-C3-C4-C5 61°; C3-C4-C5-O6 -13°; C4-C5-O7-H19 178°; C2-C3-O8-C9 84°; hydrogen bond O12-H···O10 2.08 Å, 1.43
- 4: C1-C2-C3-C4 0°; C2-C3-C4-C5 -73°; C3-C4-C5-O6 -33°; C4-C5-O7-H19 177°; C2-C3-O8-C9 79°; hydrogen bond O12-H···O10 2.08 Å, 1.56
- 5: C1-C2-C3-C4 117°; C2-C3-C4-C5 73°; C3-C4-C5-O6 93°; C4-C5-O7-H19 178°; C2-C3-O8-C9 163°; hydrogen bond O12-H···O10 2.10 Å, 1.60

C=C[C@@H](CC(=O)O)OC(=O)C[SiH3]:

- 1: C1-C2-C3-C4 127°; C2-C3-C4-C5 -176°; C3-C4-C5-O6 18°; C4-C5-O7-H19 -178°; C2-C3-O8-C9 92°, 0.00
- 2: C1-C2-C3-C4 119°; C2-C3-C4-C5 67°; C3-C4-C5-O6 -76°; C4-C5-O7-H19 -178°; C2-C3-O8-C9 159°, 1.54
- 3: C1-C2-C3-C4 -124°; C2-C3-C4-C5 67°; C3-C4-C5-O6 83°; C4-C5-O7-H19 178°; C2-C3-O8-C9 161°, 1.54
- 4: C1-C2-C3-C4 3°; C2-C3-C4-C5 -73°; C3-C4-C5-O6 -26°; C4-C5-O7-H19 177°; C2-C3-O8-C9 157°, 1.68
- 5: C1-C2-C3-C4 -128°; C2-C3-C4-C5 60°; C3-C4-C5-O6 -89°; C4-C5-O7-H19 -178°; C2-C3-O8-C9 158°, 1.81

C=C[C@@H](CC(C)=O)OC(=O)CC#N:

- 1: C1-C2-C3-C4 129°; C2-C3-C4-C5 -178°; C3-C4-C5-C6 -158°; C2-C3-O8-C9 91°; C3-O8-C9-O10 -4°, 0.00
- 2: C1-C2-C3-C4 126°; C2-C3-C4-C5 -175°; C3-C4-C5-C6 -167°; C2-C3-O8-C9 90°; C3-O8-C9-O10 -2°, 0.06
- 3: C1-C2-C3-C4 -114°; C2-C3-C4-C5 -69°; C3-C4-C5-C6 175°; C2-C3-O8-C9 157°; C3-O8-C9-O10 2°, 0.70
- 4: C1-C2-C3-C4 -120°; C2-C3-C4-C5 178°; C3-C4-C5-C6 88°; C2-C3-O8-C9 147°; C3-O8-C9-O10 -9°, 1.11
- 5: C1-C2-C3-C4 107°; C2-C3-C4-C5 -74°; C3-C4-C5-C6 162°; C2-C3-O8-C9 159°; C3-O8-C9-O10 -2°, 1.24

C=C[C@@H](CC(C)=O)OC(=O)CC(=O)OC:

- 1: C1-C2-C3-C4 5°; C2-C3-C4-C5 178°; C3-C4-C5-C6 49°; C2-C3-O8-C9 96°; C3-O8-C9-O10 -3°, 0.00
- 2: C1-C2-C3-C4 130°; C2-C3-C4-C5 70°; C3-C4-C5-C6 110°; C2-C3-O8-C9 82°; C3-O8-C9-O10 6°, 0.37
- 3: C1-C2-C3-C4 127°; C2-C3-C4-C5 -174°; C3-C4-C5-C6 -165°; C2-C3-O8-C9 88°; C3-O8-C9-O10 -1°, 0.80
- 4: C1-C2-C3-C4 12°; C2-C3-C4-C5 -83°; C3-C4-C5-C6 -76°; C2-C3-O8-C9 153°; C3-O8-C9-O10 -7°, 1.13
- 5: C1-C2-C3-C4 6°; C2-C3-C4-C5 -176°; C3-C4-C5-C6 -162°; C2-C3-O8-C9 84°; C3-O8-C9-O10 -3°, 1.71